**Electron affinities of radicals (computed, isolated molecules, 298.15 K, machine-learned potential, ±0.5 kcal/mol)**

radical,anion,electron affinity (kcal/mol)
N#C[C](O)CCN,N#C[C-](O)CCN,22.6
N#C[C]1CCCC1C1CC1,N#C[C-]1CCCC1C1CC1,29.6
C=C(c1cccc(SC2CC3[N]CCC3(C)S2)c1)[N+](=O)[O-],C=C(c1cccc(SC2CC3[N-]CCC3(C)S2)c1)[N+](=O)[O-],32.5
C[C](F)C(=O)O,C[C-](F)C(=O)O,34.8
CCN1CC(C2CC2)[CH]C1=O,CCN1CC(C2CC2)[CH-]C1=O,36.4
[NH]c1cncc(C2CC2)c1,[NH-]c1cncc(C2CC2)c1,43.2
CC(=O)[CH]Oc1cccc(C=O)c1,CC(=O)[CH-]Oc1cccc(C=O)c1,49.3
C=Cc1cccc(C=C[CH]C=O)c1,C=Cc1cccc(C=C[CH-]C=O)c1,49.5
[CH2]C(=O)COc1cccc(C=O)c1,[CH2-]C(=O)COc1cccc(C=O)c1,55.6
N#CC([O])CCN,N#CC([O-])CCN,68.9
[NH]C(=O)c1ccc(Cc2ccccc2)o1,[NH-]C(=O)c1ccc(Cc2ccccc2)o1,70.3
CC(F)C([O])=O,CC(F)C(=O)[O-],86.0
[NH]C(=O)c1cnc(C(F)(F)F)nc1,[NH-]C(=O)c1cnc(C(F)(F)F)nc1,88.3